## Computed conformers (gas phase, atoms numbered as in the SMILES, hydrogens last, from a machine-learned potential, ±0.1 kcal/mol)

### c1ncc2c(n1)[C@@H]1CC[C@@H]1CCCC2

conformer: shape, energy above the lowest (kcal/mol)
- 1: differs in other angles, 0.00
- 2: differs in other angles, 0.62
- 3: differs in other angles, 1.81
- 4: differs in other angles, 6.19

### c1ncc2c(n1)[C@@H]1CCC[C@H]21

- 1: differs in other angles, 0.00
- 2: differs in other angles, 3.37

### c1ncc2c(n1)[C@@H]1CCNC[C@H]1C2

- 1: C5 on C7 equatorial; C13 on C12 equatorial, 0.00
- 2: C5 on C7 equatorial; C13 on C12 equatorial, 0.49
- 3: differs in other angles, 4.99
- 4: differs in other angles, 5.33